## Isomers, computed (isolated molecules, 298.15 K)

### C5H9BrO (±0.17 kcal/mol)

{"isomer": "COC/C=C(/C)Br", "relative_enthalpy_kcal_per_mol": 0.0}
{"isomer": "COC/C=C(\\C)Br", "relative_enthalpy_kcal_per_mol": 1.3}

### C15H18O (±0.3 kcal/mol)

{"isomer": "C=CO[C@@H](/C=C/Cc1ccccc1)C(=C)C", "relative_enthalpy_kcal_per_mol": 0.0}
{"isomer": "C=CO[C@@H](/C=C\\Cc1ccccc1)C(=C)C", "relative_enthalpy_kcal_per_mol": 1.6}

### C14H16N4O2 (±0.3 kcal/mol)

{"isomer": "NN[C@@H]1CC[C@H](Cc2cc3nnccc3cc2C=O)O1", "relative_enthalpy_kcal_per_mol": 0.0}
{"isomer": "NN[C@@H]1CC[C@@H](Cc2cc3nnccc3cc2C=O)O1", "relative_enthalpy_kcal_per_mol": 0.7}

### C7H11F2NO2 (±0.5 kcal/mol)

{"isomer": "CN(C)[C@@H]1COC(=O)[C@H]1C(F)F", "relative_enthalpy_kcal_per_mol": 0.0}
{"isomer": "C=C[C@@H](CN)OC(=O)CC(F)F", "relative_enthalpy_kcal_per_mol": 3.0}
{"isomer": "COC(=O)CN(C)/C=C/C(F)F", "relative_enthalpy_kcal_per_mol": 10.2}
{"isomer": "CN(C)COC(=O)/C=C/C(F)F", "relative_enthalpy_kcal_per_mol": 11.7}
{"isomer": "CN(C)CC(=O)/C=C(\\O)C(F)F", "relative_enthalpy_kcal_per_mol": 13.0}
{"isomer": "COC(CCC#N)(OC)C(F)F", "relative_enthalpy_kcal_per_mol": 18.5}
{"isomer": "CN(CC(F)F)C(=O)C[C@@H]1CO1", "relative_enthalpy_kcal_per_mol": 18.9}
{"isomer": "O=[N+]([O-])[C@H]1CC[C@H](C(F)F)CC1", "relative_enthalpy_kcal_per_mol": 42.0}

### C4H2ClF3N2 (±0.5 kcal/mol)

{"isomer": "FC(F)(F)c1c[nH]c(Cl)n1", "relative_enthalpy_kcal_per_mol": 0.0}
{"isomer": "FC(F)(F)c1cc(Cl)[nH]n1", "relative_enthalpy_kcal_per_mol": 13.6}
{"isomer": "FC(F)(F)c1cc(Cl)n[nH]1", "relative_enthalpy_kcal_per_mol": 13.7}

### C13H22N4O2 (±0.3 kcal/mol)

{"isomer": "CC(C)(C)[C@@H]1CCC[C@H](C(=O)Oc2nn[nH]n2)CC1", "relative_enthalpy_kcal_per_mol": 0.0}
{"isomer": "CC(C)(C)[C@@H]1CCC[C@@H](C(=O)Oc2nn[nH]n2)CC1", "relative_enthalpy_kcal_per_mol": 0.5}